Enthalpies of homolysis (computed, isolated molecules, 298.15 K, from a machine-learned potential, ±2 kJ/mol)

O=C1CC(Oc2ccccc2)C(=O)O1:

bond,radicals formed,enthalpy of homolysis (kJ/mol)
C-H,O=C1CC(Oc2cc[c]cc2)C(=O)O1 + [H],476.2
C-H,O=C1CC(Oc2c[c]ccc2)C(=O)O1 + [H],472.4
C-H,O=C1CC(Oc2[c]cccc2)C(=O)O1 + [H],471.2
C-O,[O]C1CC(=O)OC1=O + [c]1ccccc1,430.5
C-H,O=C1[CH]C(Oc2ccccc2)C(=O)O1 + [H],405.9
C-H,O=C1C[C](Oc2ccccc2)C(=O)O1 + [H],364.9
C-O,O=C1[CH]CC(=O)O1 + [O]c1ccccc1,238.8

O=C1CC(S)C(=O)O1:

bond,radicals formed,enthalpy of homolysis (kJ/mol)
C-H,O=C1[CH]C(S)C(=O)O1 + [H],398.1
S-H,O=C1CC([S])C(=O)O1 + [H],373.7
C-H,O=C1C[C](S)C(=O)O1 + [H],343.5
C-S,O=C1[CH]CC(=O)O1 + [SH],277.1

O=C1CC([N+](=O)[O-])C(=O)O1:

bond,radicals formed,enthalpy of homolysis (kJ/mol)
C-H,O=C1[CH]C([N+](=O)[O-])C(=O)O1 + [H],407.1
C-H,O=C1C[C]([N+](=O)[O-])C(=O)O1 + [H],402.8
C-N,O=C1[CH]CC(=O)O1 + O=[N+][O-],195.5

O=C1CC(c2ccc(C(F)(F)F)cc2)C(=O)O1:

bond,radicals formed,enthalpy of homolysis (kJ/mol)
C-F,O=C1CC(c2ccc([C](F)F)cc2)C(=O)O1 + [F],496.7
C-H,O=C1CC(c2c[c]c(C(F)(F)F)cc2)C(=O)O1 + [H],479.3
C-H,O=C1CC(c2[c]cc(C(F)(F)F)cc2)C(=O)O1 + [H],471.0
C-C,O=C1CC(c2cc[c]cc2)C(=O)O1 + F[C](F)F,461.1
C-C,O=C1[CH]CC(=O)O1 + FC(F)(F)c1cc[c]cc1,397.7
C-H,O=C1[CH]C(c2ccc(C(F)(F)F)cc2)C(=O)O1 + [H],396.9
C-H,O=C1C[C](c2ccc(C(F)(F)F)cc2)C(=O)O1 + [H],337.3

O=C1CC(c2ccc(Cl)cc2)C(=O)O1:

bond,radicals formed,enthalpy of homolysis (kJ/mol)
C-H,O=C1CC(c2c[c]c(Cl)cc2)C(=O)O1 + [H],480.3
C-H,O=C1CC(c2[c]cc(Cl)cc2)C(=O)O1 + [H],469.5
C-Cl,O=C1CC(c2cc[c]cc2)C(=O)O1 + [Cl],405.3
C-C,O=C1[CH]CC(=O)O1 + Clc1cc[c]cc1,400.0
C-H,O=C1[CH]C(c2ccc(Cl)cc2)C(=O)O1 + [H],396.1
C-H,O=C1C[C](c2ccc(Cl)cc2)C(=O)O1 + [H],332.9

O=C1CC(c2ccc(F)cc2)C(=O)O1:

bond,radicals formed,enthalpy of homolysis (kJ/mol)
C-F,O=C1CC(c2cc[c]cc2)C(=O)O1 + [F],529.3
C-H,O=C1CC(c2c[c]c(F)cc2)C(=O)O1 + [H],483.5
C-H,O=C1CC(c2[c]cc(F)cc2)C(=O)O1 + [H],469.9
C-C,O=C1[CH]CC(=O)O1 + Fc1cc[c]cc1,400.9
C-H,O=C1[CH]C(c2ccc(F)cc2)C(=O)O1 + [H],396.0
C-H,O=C1C[C](c2ccc(F)cc2)C(=O)O1 + [H],333.2

O=C1CC(c2ccccc2)C(=O)O1:

bond,radicals formed,enthalpy of homolysis (kJ/mol)
C-H,O=C1CC(c2cc[c]cc2)C(=O)O1 + [H],473.9
C-H,O=C1CC(c2c[c]ccc2)C(=O)O1 + [H],473.3
C-H,O=C1CC(c2[c]cccc2)C(=O)O1 + [H],468.9
C-C,O=C1[CH]CC(=O)O1 + [c]1ccccc1,399.5
C-H,O=C1[CH]C(c2ccccc2)C(=O)O1 + [H],396.2
C-H,O=C1C[C](c2ccccc2)C(=O)O1 + [H],334.8

O=C1CC(c2ccco2)C(=O)O1:

bond,radicals formed,enthalpy of homolysis (kJ/mol)
C-H,O=C1CC(c2cc[c]o2)C(=O)O1 + [H],503.7
C-H,O=C1CC(c2[c]cco2)C(=O)O1 + [H],503.7
C-H,O=C1CC(c2c[c]co2)C(=O)O1 + [H],503.6
C-C,O=C1[CH]CC(=O)O1 + [c]1ccco1,436.5
C-H,O=C1[CH]C(c2ccco2)C(=O)O1 + [H],400.6
C-H,O=C1C[C](c2ccco2)C(=O)O1 + [H],317.7